Enthalpies of isomers (calculated, isolated molecules, 298.15 K)

C18H21N3O2S (±4 kJ/mol)

isomer: ΔH relative to the lowest isomer listed (kJ/mol)
- CO[C@@H]1C[C@@H]([C@@H](NC(=O)c2ccccn2)c2cccnc2)CCS1: 0
- O[C@@H]1C[C@H](N[C@@H]2C[C@@H]3c4cnoc4C[C@H]3CS2)Cc2ccncc21: 169
- C[C@@H]1CC[C@](C(=O)c2cc(O)c3nscc3n2)([C@H](C)C#CCN)C1: 175
- c1cc2c(S[C@@H]3CCO[C@H]4CCOC[C@H]4N3)c3c(cc2nn1)CC3: 275
- C#CCC(C)(C)c1c(COc2cscn2)nc([C@@H](C)OC)n1C#C: 464

C4H5NO4 (±0.8 kJ/mol)

- O=C(/C=C/[N+](=O)[O-])CO: 0
- O=C(/C=C\[N+](=O)[O-])CO: 16

C13H17NO (±1 kJ/mol)

- C=C[C@@H](Cc1ccccc1)O/C=C\CN: 0
- C=C[C@@H](Cc1ccccc1)O/C=C/CN: 0

C11H17NO4S (±1.1 kJ/mol)

- C#C[C@@H]1C[C@@H]2CCC[C@@H](O)N[C@]2(S(C)(=O)=O)O1: 0
- C#C[C@@H]1C[C@@H]2CCC[C@H](O)N[C@]2(S(C)(=O)=O)O1: 8
- C#C[C@@H]1C[C@@H]2CCC[C@H](O)N[C@@]2(S(C)(=O)=O)O1: 15
- C#C[C@@H]1C[C@@H]2CCC[C@@H](O)N[C@@]2(S(C)(=O)=O)O1: 22

C10H19NO2 (±1 kJ/mol)

- CC(C)(C)[C@@H]1CCCC[C@H]1[N+](=O)[O-]: 0
- CC(C)(C)[C@@H]1CCCC[C@@H]1[N+](=O)[O-]: 4

C7H13O3P (±2 kJ/mol)

- CP(C)CC(=O)CCC(=O)O: 0
- COC(=O)CC(=O)CP(C)C: 58
- CC(=O)OC[C@@H](C=O)P(C)C: 71
- C=C[C@@H](O)OC(=O)CP(C)C: 88
- CP(C)CC(=O)/C=C(\O)CO: 92
- CP(C)CC(=O)C[C@@H](O)C=O: 104
- CP(C)/C=C\C(=O)OCCO: 121
- COCC(=O)CC(=O)P(C)C: 163

C8H11N (±1.7 kJ/mol)

- CC(C)/C=C/C=C\C#N: 0
- CC/C=C/C=C/CC#N: 13
- CC(C)(C)C=C=CC#N: 63
- C=C/C=C/C=C/C=C/N: 66
- C#CCCC=C=CCN: 237
- C#CCC=C=CCCN: 246
- CC#CC=C=CN(C)C: 259
- C#CCC=C=CN(C)C: 281

C4H9NO2Si (±1.5 kJ/mol)

- NC(=O)CC(=O)C[SiH3]: 0
- NC(=O)CCC(=O)[SiH3]: 44
- CC(=O)OC(=N)C[SiH3]: 45
- C/N=C(\[SiH3])CC(=O)O: 80
- CN(C)C(=O)C(=O)[SiH3]: 117
- CO[C@@](O)([SiH3])CC#N: 150
- N[C@@H](O)/C=C/C(=O)[SiH3]: 166
- COCC(=O)/N=C\[SiH3]: 199